## Conformers, calculated (isolated molecules, atoms numbered as in the SMILES, hydrogens last, from a machine-learned potential, ±0.4 kJ/mol)

### NS(=O)(=O)CSc1nnncc1Br

| conformer | shape | relative energy (kJ/mol) |
| --- | --- | --- |
| 1 | H14-N1-S2-O3 -172°; N1-S2-C5-S6 -58°; S2-C5-S6-C7 96°; C5-S6-C7-N8 -6° | 0.0 |
| 2 | H14-N1-S2-O3 -144°; N1-S2-C5-S6 56°; S2-C5-S6-C7 -96°; C5-S6-C7-N8 -4° | 1.0 |
| 3 | H14-N1-S2-O3 8°; N1-S2-C5-S6 63°; S2-C5-S6-C7 88°; C5-S6-C7-N8 13° | 3.8 |
| 4 | H14-N1-S2-O3 -132°; N1-S2-C5-S6 180°; S2-C5-S6-C7 180°; C5-S6-C7-N8 0° | 13.0 |

### CCCCCCCS(C)(=O)=O

| conformer | shape | relative energy (kJ/mol) |
| --- | --- | --- |
| 1 | C1-C2-C3-C4 180°; C2-C3-C4-C5 180°; C3-C4-C5-C6 -180°; C4-C5-C6-C7 180°; C5-C6-C7-S8 -180° | 0.0 |
| 2 | C1-C2-C3-C4 -180°; C2-C3-C4-C5 175°; C3-C4-C5-C6 65°; C4-C5-C6-C7 176°; C5-C6-C7-S8 -179° | 2.0 |
| 3 | C1-C2-C3-C4 -176°; C2-C3-C4-C5 -65°; C3-C4-C5-C6 -176°; C4-C5-C6-C7 -180°; C5-C6-C7-S8 180° | 2.4 |
| 4 | C1-C2-C3-C4 174°; C2-C3-C4-C5 58°; C3-C4-C5-C6 59°; C4-C5-C6-C7 175°; C5-C6-C7-S8 -179° | 3.1 |
| 5 | C1-C2-C3-C4 -180°; C2-C3-C4-C5 -175°; C3-C4-C5-C6 -58°; C4-C5-C6-C7 -54°; C5-C6-C7-S8 -66° | 4.3 |

### O[C@@H](c1nnno1)[C@@]12CCCSC[C@@H]1CCOC2

| conformer | shape | relative energy (kJ/mol) |
| --- | --- | --- |
| 1 | H19-O1-C2-C3 9°; O1-C2-C3-N4 4°; O1-C2-C8-C9 -78°; C2 on C8 axial; C9 on C8 equatorial; C13 on C14 axial; hydrogen bond O1-H···N4 2.12 Å | 0.0 |
| 2 | H19-O1-C2-C3 -12°; O1-C2-C3-N4 19°; O1-C2-C8-C9 39°; hydrogen bond O1-H···N4 2.12 Å | 7.5 |
| 3 | H19-O1-C2-C3 148°; O1-C2-C3-N4 -154°; O1-C2-C8-C9 -79°; C2 on C8 axial; C9 on C8 equatorial; C13 on C14 axial | 9.8 |
| 4 | H19-O1-C2-C3 -168°; O1-C2-C3-N4 54°; O1-C2-C8-C9 178°; C2 on C8 axial; C9 on C8 equatorial; C13 on C14 axial; hydrogen bond O1-H···O17 1.87 Å | 11.7 |

### C=C(CO/C=C/c1ccc([N+](=O)[O-])cc1)C(C)C

| conformer | shape | relative energy (kJ/mol) |
| --- | --- | --- |
| 1 | C1-C2-C3-O4 -131°; C2-C3-O4-C5 -179°; C3-O4-C5-C6 -1°; C5-C6-C7-C8 166°; C9-C10-N11-O12 1° | 0.0 |
| 2 | C1-C2-C3-O4 -131°; C2-C3-O4-C5 63°; C3-O4-C5-C6 -178°; C5-C6-C7-C8 167°; C9-C10-N11-O12 0° | 2.5 |
| 3 | C1-C2-C3-O4 -127°; C2-C3-O4-C5 -176°; C3-O4-C5-C6 -2°; C5-C6-C7-C8 159°; C9-C10-N11-O12 -1° | 3.2 |
| 4 | C1-C2-C3-O4 -2°; C2-C3-O4-C5 -176°; C3-O4-C5-C6 -2°; C5-C6-C7-C8 161°; C9-C10-N11-O12 -1° | 3.8 |
| 5 | C1-C2-C3-O4 14°; C2-C3-O4-C5 79°; C3-O4-C5-C6 -3°; C5-C6-C7-C8 -168°; C9-C10-N11-O12 1° | 4.0 |

### C=C(CO/C=C\c1ccc([N+](=O)[O-])cc1)C(C)C

| conformer | shape | relative energy (kJ/mol) |
| --- | --- | --- |
| 1 | C1-C2-C3-O4 134°; C2-C3-O4-C5 -68°; C3-O4-C5-C6 171°; C5-C6-C7-C8 0°; C9-C10-N11-O12 179° | 0.0 |
| 2 | C1-C2-C3-O4 125°; C2-C3-O4-C5 -71°; C3-O4-C5-C6 172°; C5-C6-C7-C8 3°; C9-C10-N11-O12 -179° | 1.6 |
| 3 | C1-C2-C3-O4 8°; C2-C3-O4-C5 78°; C3-O4-C5-C6 -173°; C5-C6-C7-C8 180°; C9-C10-N11-O12 -178° | 3.9 |
| 4 | C1-C2-C3-O4 -131°; C2-C3-O4-C5 -167°; C3-O4-C5-C6 -170°; C5-C6-C7-C8 -3°; C9-C10-N11-O12 179° | 4.1 |
| 5 | C1-C2-C3-O4 107°; C2-C3-O4-C5 175°; C3-O4-C5-C6 -180°; C5-C6-C7-C8 -1°; C9-C10-N11-O12 180° | 7.7 |

### C#CC/C=C/c1ccc(C#N)cc1

| conformer | shape | relative energy (kJ/mol) |
| --- | --- | --- |
| 1 | C2-C3-C4-C5 0°; C4-C5-C6-C7 -13° | 0.0 |
| 2 | C2-C3-C4-C5 123°; C4-C5-C6-C7 172° | 3.1 |